**Geometry, computed (isolated molecules, Å, at the energy minimum)**

48
C17H24N4O2S
H 1.35 -4.35 -3.62
C -4.15 3.50 2.82
H 1.87 -3.58 -1.26
C 0.03 -2.88 -1.68
H -1.02 2.72 -0.46
C 0.02 2.99 -0.27
N 1.32 -2.73 -1.31
C 1.84 -1.49 -0.76
H 1.39 3.03 1.38
H -1.44 -4.29 -2.31
C -2.62 4.90 3.79
H 1.38 -5.78 -0.31
H 0.59 1.01 2.54
H -2.11 2.47 1.56
C -2.78 3.87 2.90
H 2.19 -6.29 -1.62
H 0.60 2.40 -2.27
H -1.71 5.39 4.06
H 0.18 -1.44 0.63
H 1.20 -0.55 -2.65
C 0.37 2.69 1.19
C 1.66 -0.26 -1.70
S -4.15 5.32 4.41
C 0.90 2.20 -1.24
H 1.76 -1.49 1.43
H -0.72 0.81 1.38
H -4.54 2.71 2.19
C 0.42 -4.84 -3.38
H 2.63 0.18 -1.92
N -1.80 3.21 2.16
C 0.80 0.72 -0.91
H -0.13 -5.25 -4.21
N 1.58 -5.57 -1.28
C 0.31 1.19 1.50
C 1.21 -1.08 0.59
C 0.37 -5.53 -2.05
C -0.47 3.52 2.14
N -4.99 4.19 3.56
H 0.11 4.06 -0.45
H -0.24 0.40 -1.02
O -0.00 4.41 2.83
H -0.29 -6.39 -1.99
H 1.94 2.52 -1.14
H 2.23 0.81 0.67
C -0.37 -4.22 -2.24
C 1.21 0.44 0.54
H 2.90 -1.67 -0.62
O -0.80 -1.98 -1.62
SMILES: N[C@@H]1C[C@@H]1C(=O)N[C@@H]1C[C@@H]2C[C@H](C(=O)Nc3cnsc3)CC[C@H]2C1